## Acidities, computed (gas phase, 298.15 K, machine-learned potential, ±0.5 kcal/mol)

### COC(=O)CNC(=O)C(N)F

ion formed: atom, deprotonation enthalpy (kcal/mol)
COC(=O)C[N-]C(=O)C(N)F: N, 348.1
COC(=O)[CH-]NC(=O)C(N)F: C, 357.5
COC(=O)CNC(=O)[C-](N)F: C, 376.7

### CC(=O)NCNS(=O)(=O)CO

CC(=O)NCNS(=O)(=O)C[O-]: O, 333.3
CC(=O)NC[N-]S(=O)(=O)CO: N, 335.0
CC(=O)[N-]CNS(=O)(=O)CO: N, 335.7
[CH2-]C(=O)NCNS(=O)(=O)CO: C, 350.3
CC(=O)NCNS(=O)(=O)[CH-]O: C, 362.5

### O=C1C=CCC(c2ccc(F)cc2)C1

O=C1C=CCC(c2ccc(F)cc2)[CH-]1: C, 361.1

### CCC1CC1=O

CCC1[CH-]C1=O: C, 366.6
CC[C-]1CC1=O: C, 368.3

### C=CC[Si](C)(C)C1CCC(NC)C1

C=CC[Si](C)(C)C1CCC([N-]C)C1: N, 384.1